## Computed conformers (isolated molecules, atoms numbered as in the SMILES, hydrogens last, machine-learned potential, ±0.4 kJ/mol)

### C[C@H]1CCC[C@@H]([Si](C)(C)C)C1

conformer	shape	energy above the lowest (kJ/mol)
1	C5-C6-Si7-C8 62°; C1 on C2 equatorial; Si7 on C6 equatorial	0.0
2	C5-C6-Si7-C8 -52°	24.9
3	C5-C6-Si7-C8 56°	31.2

### CS[C@H](C=O)[C@H]1[C@H](C=O)N1C=O

conformer	shape	energy above the lowest (kJ/mol)
1	C1-S2-C3-C4 71°; S2-C3-C4-O5 -107°; S2-C3-C6-C7 -141°; C6-C7-C8-O9 146°; C7-N10-C11-O12 -116°	0.0
2	C1-S2-C3-C4 -169°; S2-C3-C4-O5 -130°; S2-C3-C6-C7 -167°; C6-C7-C8-O9 -62°; C7-N10-C11-O12 -125°	2.1
3	C1-S2-C3-C4 68°; S2-C3-C4-O5 -105°; S2-C3-C6-C7 -145°; C6-C7-C8-O9 136°; C7-N10-C11-O12 -35°	5.6
4	C1-S2-C3-C4 68°; S2-C3-C4-O5 -109°; S2-C3-C6-C7 -148°; C6-C7-C8-O9 -36°; C7-N10-C11-O12 -35°	11.5
5	C1-S2-C3-C4 -92°; S2-C3-C4-O5 -120°; S2-C3-C6-C7 -148°; C6-C7-C8-O9 138°; C7-N10-C11-O12 -35°	14.5

### CS[C@H](C=O)[C@@H]1[C@H](C=O)N1C=O

conformer	shape	energy above the lowest (kJ/mol)
1	C1-S2-C3-C4 67°; S2-C3-C4-O5 -111°; S2-C3-C6-C7 -81°; C6-C7-C8-O9 133°; C7-N10-C11-O12 -40°	0.0
2	C1-S2-C3-C4 -99°; S2-C3-C4-O5 -123°; S2-C3-C6-C7 -80°; C6-C7-C8-O9 -47°; C7-N10-C11-O12 -39°	2.0
3	C1-S2-C3-C4 -150°; S2-C3-C4-O5 -118°; S2-C3-C6-C7 -97°; C6-C7-C8-O9 -43°; C7-N10-C11-O12 -37°	3.5
4	C1-S2-C3-C4 -63°; S2-C3-C4-O5 -3°; S2-C3-C6-C7 -73°; C6-C7-C8-O9 -63°; C7-N10-C11-O12 -126°	6.7
5	C1-S2-C3-C4 69°; S2-C3-C4-O5 -150°; S2-C3-C6-C7 -179°; C6-C7-C8-O9 76°; C7-N10-C11-O12 -137°	33.1

### CS[C@H](C=O)[C@@H]1[C@@H](C=O)N1C=O

conformer	shape	energy above the lowest (kJ/mol)
1	C1-S2-C3-C4 66°; S2-C3-C4-O5 -108°; S2-C3-C6-C7 -86°; C6-C7-C8-O9 -135°; C7-N10-C11-O12 37°	0.0
2	C1-S2-C3-C4 -163°; S2-C3-C4-O5 -129°; S2-C3-C6-C7 -92°; C6-C7-C8-O9 -127°; C7-N10-C11-O12 36°	1.5
3	C1-S2-C3-C4 66°; S2-C3-C4-O5 -111°; S2-C3-C6-C7 -87°; C6-C7-C8-O9 19°; C7-N10-C11-O12 36°	5.7
4	C1-S2-C3-C4 -93°; S2-C3-C4-O5 -126°; S2-C3-C6-C7 -91°; C6-C7-C8-O9 -136°; C7-N10-C11-O12 36°	7.9

### NN[C@H]1CCN[C@H]2CCNCN[C@H]2N1

conformer	shape	energy above the lowest (kJ/mol)
1	H15-N1-N2-C3 -91°; N1-N2-C3-C4 -176°; hydrogen bond N1-H···N14 2.25 Å; hydrogen bond N6-H···N10 2.28 Å	0.0
2	H15-N1-N2-C3 -32°; N1-N2-C3-C4 168°	5.9
3	H15-N1-N2-C3 -87°; N1-N2-C3-C4 -177°; hydrogen bond N1-H···N14 2.28 Å	7.3
4	H15-N1-N2-C3 93°; N1-N2-C3-C4 -73°	10.8

### NN[C@H]1CCN[C@H]2CCNCN[C@@H]2N1

conformer	shape	energy above the lowest (kJ/mol)
1	H15-N1-N2-C3 -161°; N1-N2-C3-C4 178°	0.0
2	H15-N1-N2-C3 -35°; N1-N2-C3-C4 -81°	6.8
3	H15-N1-N2-C3 -154°; N1-N2-C3-C4 74°	7.1
4	H15-N1-N2-C3 30°; N1-N2-C3-C4 76°	7.5
5	H15-N1-N2-C3 153°; N1-N2-C3-C4 59°	10.1